Calculated deprotonation enthalpies (isolated molecules, 298.15 K, ±2 kJ/mol)

**CC(=O)NC=CCCO**

| ion formed | atom | deprotonation enthalpy (kJ/mol) |
| --- | --- | --- |
| CC(=O)[N-]C=CCCO | N | 1434 |
| [CH2-]C(=O)NC=CCCO | C | 1540 |

**CC(=O)NCC=CC#N**

| ion formed | atom | deprotonation enthalpy (kJ/mol) |
| --- | --- | --- |
| CC(=O)[N-]CC=CC#N | N | 1453 |
| [CH2-]C(=O)NCC=CC#N | C | 1533 |

**CC(=O)NCC=CC=O**

| ion formed | atom | deprotonation enthalpy (kJ/mol) |
| --- | --- | --- |
| CC(=O)[N-]CC=CC=O | N | 1457 |
| [CH2-]C(=O)NCC=CC=O | C | 1536 |

**CC(=O)NCC=CCl**

| ion formed | atom | deprotonation enthalpy (kJ/mol) |
| --- | --- | --- |
| CC(=O)[N-]CC=CCl | N | 1479 |
| [CH2-]C(=O)NCC=CCl | C | 1555 |